Enthalpies of isomers (calculated, isolated molecules, 298.15 K)

**C10H20NOPS (±0.6 kcal/mol)**

{"isomer": "CS[C@@]1(O)NC[C@H]2C[C@@H](P(C)C)C[C@H]21", "relative_enthalpy_kcal_per_mol": 0.0}
{"isomer": "CP(C)/C=C\\[C@@H]1CSCCO[C@H]1CN", "relative_enthalpy_kcal_per_mol": 24.8}

**C11H15NOS (±0.2 kcal/mol)**

{"isomer": "C=C(CO/C=C\\c1cccs1)N(C)C", "relative_enthalpy_kcal_per_mol": 0.0}
{"isomer": "C=C(CO/C=C/c1cccs1)N(C)C", "relative_enthalpy_kcal_per_mol": 0.8}